Enthalpies of homolysis of O=C(O)N(CO)c1ccco1, calculated (gas phase, 298.15 K, some bonds left out, ±2 kJ/mol)

{"bond": "C-O", "radicals_formed": "O=[C]N(CO)c1ccco1 + hydroxyl radical, [OH]", "enthalpy_of_homolysis_kj_per_mol": 458}
{"bond": "C-N", "radicals_formed": "O=[C]O + OC[N]c1ccco1", "enthalpy_of_homolysis_kj_per_mol": 321}
{"bond": "C-N", "radicals_formed": "O=C(O)[N]c1ccco1 + [CH2]O", "enthalpy_of_homolysis_kj_per_mol": 294}
{"bond": "C-O", "radicals_formed": "[CH2]N(C(=O)O)c1ccco1 + hydroxyl radical, [OH]", "enthalpy_of_homolysis_kj_per_mol": 395}
{"bond": "C-N", "radicals_formed": "O=C(O)[N]CO + [c]1ccco1", "enthalpy_of_homolysis_kj_per_mol": 474}
{"bond": "C-H", "radicals_formed": "O=C(O)N([CH]O)c1ccco1 + hydrogen atom, [H]", "enthalpy_of_homolysis_kj_per_mol": 399}
{"bond": "O-H", "radicals_formed": "[O]CN(C(=O)O)c1ccco1 + hydrogen atom, [H]", "enthalpy_of_homolysis_kj_per_mol": 454}
{"bond": "C-H", "radicals_formed": "O=C(O)N(CO)c1[c]cco1 + hydrogen atom, [H]", "enthalpy_of_homolysis_kj_per_mol": 512}
{"bond": "C-H", "radicals_formed": "O=C(O)N(CO)c1c[c]co1 + hydrogen atom, [H]", "enthalpy_of_homolysis_kj_per_mol": 508}
{"bond": "C-H", "radicals_formed": "O=C(O)N(CO)c1cc[c]o1 + hydrogen atom, [H]", "enthalpy_of_homolysis_kj_per_mol": 501}